Conformers, calculated (isolated molecules, atoms numbered as in the SMILES, hydrogens last, ±0.1 kcal/mol):

**COC[C@@](N)(C#N)C(F)(F)F**

conformer	shape	ΔE (kcal/mol)
1	C1-O2-C3-C4 -179°; O2-C3-C4-N5 -59°; C3-C4-N5-H17 50°; C3-C4-C8-F9 176°	0.00
2	C1-O2-C3-C4 -177°; O2-C3-C4-N5 55°; C3-C4-N5-H17 -177°; C3-C4-C8-F9 -54°	0.97
3	C1-O2-C3-C4 -176°; O2-C3-C4-N5 -53°; C3-C4-N5-H17 -57°; C3-C4-C8-F9 -51°	2.38
4	C1-O2-C3-C4 180°; O2-C3-C4-N5 51°; C3-C4-N5-H17 -42°; C3-C4-C8-F9 72°	2.70
5	C1-O2-C3-C4 -70°; O2-C3-C4-N5 -32°; C3-C4-N5-H17 -163°; C3-C4-C8-F9 -57°	3.13

**COC[C@@](N)(C#N)CC#N**

conformer	shape	ΔE (kcal/mol)
1	C1-O2-C3-C4 -178°; O2-C3-C4-N5 -59°; C3-C4-N5-H16 175°; C3-C4-C8-C9 175°	0.00
2	C1-O2-C3-C4 174°; O2-C3-C4-N5 176°; C3-C4-N5-H16 -177°; C3-C4-C8-C9 174°	0.14
3	C1-O2-C3-C4 180°; O2-C3-C4-N5 -59°; C3-C4-N5-H16 170°; C3-C4-C8-C9 57°	0.25
4	C1-O2-C3-C4 178°; O2-C3-C4-N5 60°; C3-C4-N5-H16 73°; C3-C4-C8-C9 -53°	0.41
5	C1-O2-C3-C4 -179°; O2-C3-C4-N5 -55°; C3-C4-N5-H16 53°; C3-C4-C8-C9 65°	0.92

**COC[C@@](N)(C#N)CC(F)F**

conformer	shape	ΔE (kcal/mol)
1	C1-O2-C3-C4 176°; O2-C3-C4-N5 -179°; C3-C4-N5-H17 -171°; C3-C4-C8-C9 -168°; C4-C8-C9-F10 -64°	0.00
2	C1-O2-C3-C4 -180°; O2-C3-C4-N5 -61°; C3-C4-N5-H17 50°; C3-C4-C8-C9 60°; C4-C8-C9-F10 -79°	0.05
3	C1-O2-C3-C4 -177°; O2-C3-C4-N5 -57°; C3-C4-N5-H17 53°; C3-C4-C8-C9 -68°; C4-C8-C9-F10 -172°	0.09
4	C1-O2-C3-C4 177°; O2-C3-C4-N5 64°; C3-C4-N5-H17 -174°; C3-C4-C8-C9 -66°; C4-C8-C9-F10 -172°	1.48
5	C1-O2-C3-C4 -91°; O2-C3-C4-N5 72°; C3-C4-N5-H17 66°; C3-C4-C8-C9 -166°; C4-C8-C9-F10 -62°	1.93

**COC[C@@](N)(C#N)CF**

conformer	shape	ΔE (kcal/mol)
1	C1-O2-C3-C4 -180°; O2-C3-C4-N5 -59°; C3-C4-N5-H15 178°; C3-C4-C8-F9 178°	0.00
2	C1-O2-C3-C4 179°; O2-C3-C4-N5 55°; C3-C4-N5-H15 -39°; C3-C4-C8-F9 -53°	0.27
3	C1-O2-C3-C4 -180°; O2-C3-C4-N5 60°; C3-C4-N5-H15 -175°; C3-C4-C8-F9 -58°	0.43
4	C1-O2-C3-C4 178°; O2-C3-C4-N5 178°; C3-C4-N5-H15 -63°; C3-C4-C8-F9 63°	0.84
5	C1-O2-C3-C4 179°; O2-C3-C4-N5 -59°; C3-C4-N5-H15 52°; C3-C4-C8-F9 54°	0.85